**Reaction thermochemistry, calculated (gas phase, 298.15 K, ±0.4 to 1 kcal/mol)**

{"reaction": "O=C(S)CO + C = CC(=O)S + CO", "delta_h_kcal_per_mol": 5.0, "gibbs_energy_of_reaction_kcal_per_mol": 2.6}
{"reaction": "O=C(S)CO + ClCl = O=C(S)C(O)Cl + Cl", "delta_h_kcal_per_mol": -30.0, "gibbs_energy_of_reaction_kcal_per_mol": -29.1}
{"reaction": "O=C(S)CO + C = CCO + O=CS", "delta_h_kcal_per_mol": 9.4, "gibbs_energy_of_reaction_kcal_per_mol": 7.8}
{"reaction": "O=C(S)CO = O=CC(=O)S + [H][H]", "delta_h_kcal_per_mol": 22.3, "gibbs_energy_of_reaction_kcal_per_mol": 14.1}
{"reaction": "Clc1coc(C2CC2)n1 + [H][H] = CC(C)c1nc(Cl)co1", "delta_h_kcal_per_mol": -36.4, "gibbs_energy_of_reaction_kcal_per_mol": -28.4}
{"reaction": "Clc1coc(C2CC2)n1 + [H][H] = CCCc1nc(Cl)co1", "delta_h_kcal_per_mol": -35.4, "gibbs_energy_of_reaction_kcal_per_mol": -27.7}
{"reaction": "Clc1coc(C2CC2)n1 + ClCl = Clc1coc(C2CC2Cl)n1 + Cl", "delta_h_kcal_per_mol": -27.2, "gibbs_energy_of_reaction_kcal_per_mol": -26.7}
{"reaction": "Clc1coc(C2CC2)n1 + ClCl = Clc1nc(C2CC2)oc1Cl + Cl", "delta_h_kcal_per_mol": -24.9, "gibbs_energy_of_reaction_kcal_per_mol": -24.3}
{"reaction": "NC(=O)CNc1cccc(C(=O)O)c1 + ClCl = NC(=O)CNc1cc(Cl)cc(C(=O)O)c1 + Cl", "delta_h_kcal_per_mol": -28.4, "gibbs_energy_of_reaction_kcal_per_mol": -27.9}
{"reaction": "NC(=O)CNc1cccc(C(=O)O)c1 + O[N+](=O)[O-] = NC(=O)CNc1ccc([N+](=O)[O-])c(C(=O)O)c1 + O", "delta_h_kcal_per_mol": -23.1, "gibbs_energy_of_reaction_kcal_per_mol": -21.5}
{"reaction": "NC(=O)CNc1cccc(C(=O)O)c1 = NC(=O)CNc1ccccc1 + O=C=O", "delta_h_kcal_per_mol": -3.8, "gibbs_energy_of_reaction_kcal_per_mol": -14.7}
{"reaction": "NC(=O)CNc1cccc(C(=O)O)c1 + C = Cc1cccc(NCC(N)=O)c1 + O=CO", "delta_h_kcal_per_mol": 10.0, "gibbs_energy_of_reaction_kcal_per_mol": 7.1}
{"reaction": "O=C1OC(CO)CC1CO = O=CC1CC(CO)C(=O)O1 + [H][H]", "delta_h_kcal_per_mol": 21.7, "gibbs_energy_of_reaction_kcal_per_mol": 12.3}
{"reaction": "O=C1OC(CO)CC1CO = C=C1CC(CO)C(=O)O1 + O", "delta_h_kcal_per_mol": 7.8, "gibbs_energy_of_reaction_kcal_per_mol": -3.5}
{"reaction": "O=C1OC(CO)CC1CO + C = CC1CC(CO)C(=O)O1 + CO", "delta_h_kcal_per_mol": 5.5, "gibbs_energy_of_reaction_kcal_per_mol": 3.4}
{"reaction": "O=C1OC(CO)CC1CO + ClCl = O=C1OC(C(O)Cl)CC1CO + Cl", "delta_h_kcal_per_mol": -31.8, "gibbs_energy_of_reaction_kcal_per_mol": -30.9}
{"reaction": "O=C(O)CC(=O)NCF + C = CCC(=O)O + O=CNCF", "delta_h_kcal_per_mol": 8.1, "gibbs_energy_of_reaction_kcal_per_mol": 5.7}
{"reaction": "O=C(O)CC(=O)NCF + CO = COC(=O)CC(=O)NCF + O", "delta_h_kcal_per_mol": -5.5, "gibbs_energy_of_reaction_kcal_per_mol": -4.1}
{"reaction": "O=C(O)CC(=O)NCF + O = NCF + O=C(O)CC(=O)O", "delta_h_kcal_per_mol": 3.8, "gibbs_energy_of_reaction_kcal_per_mol": 2.9}
{"reaction": "O=C(O)CC(=O)NCF = CC(=O)NCF + O=C=O", "delta_h_kcal_per_mol": -7.5, "gibbs_energy_of_reaction_kcal_per_mol": -18.8}
{"reaction": "CC(=O)CCC(O)[Si](C)(C)C + CN = CN=C(C)CCC(O)[Si](C)(C)C + O", "delta_h_kcal_per_mol": -1.7, "gibbs_energy_of_reaction_kcal_per_mol": -0.5}
{"reaction": "CC(=O)CCC(O)[Si](C)(C)C + NO = CC(CCC(O)[Si](C)(C)C)=NO + O", "delta_h_kcal_per_mol": -12.1, "gibbs_energy_of_reaction_kcal_per_mol": -9.9}
{"reaction": "CC(=O)CCC(O)[Si](C)(C)C + O = CC(O)(O)CCC(O)[Si](C)(C)C", "delta_h_kcal_per_mol": -6.2, "gibbs_energy_of_reaction_kcal_per_mol": 6.6}
{"reaction": "CC(=O)CCC(O)[Si](C)(C)C + C = CC + C[Si](C)(C)C(O)CCC=O", "delta_h_kcal_per_mol": 10.5, "gibbs_energy_of_reaction_kcal_per_mol": 9.7}
{"reaction": "O=NC([SiH3])Cc1ccco1 + O[N+](=O)[O-] = O=NC([SiH3])Cc1occc1[N+](=O)[O-] + O", "delta_h_kcal_per_mol": -28.1, "gibbs_energy_of_reaction_kcal_per_mol": -26.2}
{"reaction": "O=NC([SiH3])Cc1ccco1 + O[N+](=O)[O-] = O=NC([SiH3])Cc1ccc([N+](=O)[O-])o1 + O", "delta_h_kcal_per_mol": -25.5, "gibbs_energy_of_reaction_kcal_per_mol": -24.0}
{"reaction": "O=NC([SiH3])Cc1ccco1 + ClCl = O=NC([SiH3])C(Cl)c1ccco1 + Cl", "delta_h_kcal_per_mol": -27.0, "gibbs_energy_of_reaction_kcal_per_mol": -26.4}
{"reaction": "O=NC([SiH3])Cc1ccco1 + ClCl = O=NC([SiH3])(Cl)Cc1ccco1 + Cl", "delta_h_kcal_per_mol": -27.3, "gibbs_energy_of_reaction_kcal_per_mol": -26.6}
{"reaction": "NCNC(=O)OCS + ClCl = NC(Cl)NC(=O)OCS + Cl", "delta_h_kcal_per_mol": -30.9, "gibbs_energy_of_reaction_kcal_per_mol": -30.1}
{"reaction": "NCNC(=O)OCS + ClCl = NCNC(=O)OC(S)Cl + Cl", "delta_h_kcal_per_mol": -24.2, "gibbs_energy_of_reaction_kcal_per_mol": -23.7}
{"reaction": "NCNC(=O)OCS + O = NCN + O=C(O)OCS", "delta_h_kcal_per_mol": 9.8, "gibbs_energy_of_reaction_kcal_per_mol": 9.3}
{"reaction": "NCNC(=O)OCS + O = NCNC(=O)O + OCS", "delta_h_kcal_per_mol": 2.9, "gibbs_energy_of_reaction_kcal_per_mol": 1.4}
{"reaction": "CCOc1nc2ccc(CO)cc2o1 = CCOc1nc2ccc(C=O)cc2o1 + [H][H]", "delta_h_kcal_per_mol": 12.8, "gibbs_energy_of_reaction_kcal_per_mol": 4.5}
{"reaction": "CCOc1nc2ccc(CO)cc2o1 + ClCl = CC(Cl)Oc1nc2ccc(CO)cc2o1 + Cl", "delta_h_kcal_per_mol": -28.7, "gibbs_energy_of_reaction_kcal_per_mol": -27.7}
{"reaction": "CCOc1nc2ccc(CO)cc2o1 + C = CCOc1nc2ccc(C)cc2o1 + CO", "delta_h_kcal_per_mol": 5.0, "gibbs_energy_of_reaction_kcal_per_mol": 2.5}
{"reaction": "CCOc1nc2ccc(CO)cc2o1 + O[N+](=O)[O-] = CCOc1nc2cc([N+](=O)[O-])c(CO)cc2o1 + O", "delta_h_kcal_per_mol": -28.4, "gibbs_energy_of_reaction_kcal_per_mol": -26.4}
{"reaction": "C=C(C)C=CC#N + Cl = C=C(C)C(Cl)CC#N", "delta_h_kcal_per_mol": -8.7, "gibbs_energy_of_reaction_kcal_per_mol": 1.6}
{"reaction": "C=C(C)C=CC#N + C = C=CC + CC=CC#N", "delta_h_kcal_per_mol": 8.5, "gibbs_energy_of_reaction_kcal_per_mol": 6.1}
{"reaction": "C=C(C)C=CC#N + C=CC=C = C=C(C)C1CC=CCC1C#N", "delta_h_kcal_per_mol": -34.2, "gibbs_energy_of_reaction_kcal_per_mol": -19.8}
{"reaction": "C=C(C)C=CC#N + O = CC(C)(O)C=CC#N", "delta_h_kcal_per_mol": -8.6, "gibbs_energy_of_reaction_kcal_per_mol": 2.6}
{"reaction": "C=CC(OC=Cc1ccc(OC)cc1)C1CO1 + ClCl = C=CC(OC=Cc1ccc(OC)cc1)C1OC1Cl + Cl", "delta_h_kcal_per_mol": -29.1, "gibbs_energy_of_reaction_kcal_per_mol": -28.5}
{"reaction": "C=CC(OC=Cc1ccc(OC)cc1)C1CO1 + Cl = COc1ccc(C=COC(CCCl)C2CO2)cc1", "delta_h_kcal_per_mol": -17.3, "gibbs_energy_of_reaction_kcal_per_mol": -5.8}
{"reaction": "C=CC(OC=Cc1ccc(OC)cc1)C1CO1 + C=CC=C = C=CC(OC1CC=CCC1c1ccc(OC)cc1)C1CO1", "delta_h_kcal_per_mol": -37.4, "gibbs_energy_of_reaction_kcal_per_mol": -22.0}
{"reaction": "C=CC(OC=Cc1ccc(OC)cc1)C1CO1 + BrBr = C=CC(OC(Br)C(Br)c1ccc(OC)cc1)C1CO1", "delta_h_kcal_per_mol": -26.0, "gibbs_energy_of_reaction_kcal_per_mol": -14.0}
{"reaction": "C1CCc2[nH]nnc2C1 + ClCl = ClC1CCc2nn[nH]c2C1 + Cl", "delta_h_kcal_per_mol": -30.7, "gibbs_energy_of_reaction_kcal_per_mol": -30.1}
{"reaction": "C1CCc2[nH]nnc2C1 + ClCl = ClC1CCc2[nH]nnc2C1 + Cl", "delta_h_kcal_per_mol": -31.0, "gibbs_energy_of_reaction_kcal_per_mol": -30.4}